**Calculated tautomers (isolated molecules, 298.15 K, machine-learned potential, ±0.4 kcal/mol)**

| tautomer A | tautomer B | ΔH (A to B) (kcal/mol) | ΔG (A to B) (kcal/mol) | B at equilibrium (%) |
| --- | --- | --- | --- | --- |
| C#CCCOC(S)=CS(C)=O | C#CCCOC(=S)CS(C)=O | -12.7 | -12.5 | >99 |
| C#CCCOC(S)=Cc1ccc(OC)cc1 | C#CCCOC(=S)Cc1ccc(OC)cc1 | -12.6 | -11.7 | >99 |
| C#CCCOC(=C)S | C#CCCOC(C)=S | -14.6 | -14.9 | >99 |
| C#CCOC(S)=CCCl | C#CCOC(=S)CCCl | -13.5 | -12.9 | >99 |
| C#CCOC(S)=CCF | C#CCOC(=S)CCF | -13.7 | -13.5 | >99 |